Reaction energies (calculated, gas phase, 298.15 K, from a machine-learned potential, ±0.03 eV):

reaction,ΔH (eV),ΔG (eV)
CC(C)Nc1nnon1 + C (methane) -> CC (ethane) + CCNc1nnon1,0.253,0.206
CC(C)Nc1nnon1 + ClCl (chlorine) -> CC(CCl)Nc1nnon1 + Cl (hydrogen chloride),-1.282,-1.244
CC(C)Nc1nnon1 + ClCl (chlorine) -> CC(C)(Cl)Nc1nnon1 + Cl (hydrogen chloride),-1.413,-1.364
COC1CC(=O)N(C)C1 + ClCl (chlorine) -> COC1CC(=O)N(CCl)C1 + Cl (hydrogen chloride),-1.316,-1.284
COC1CC(=O)N(C)C1 + ClCl (chlorine) -> COC1(Cl)CC(=O)N(C)C1 + Cl (hydrogen chloride),-1.450,-1.412